**Computed enthalpies of homolysis (isolated molecules, 298.15 K, ±0.02 eV)**

CC(=O)NCC(N)C=O:

bond: radicals formed; enthalpy of homolysis (eV)
N-H: CC(=O)[N]CC(N)C=O + [H] (hydrogen atom); 4.727
N-H: CC(=O)NCC([NH])C=O + [H] (hydrogen atom); 4.404
C-H: [CH2]C(=O)NCC(N)C=O + [H] (hydrogen atom); 4.310
C-N: CC([NH])=O + [CH2]C(N)C=O; 4.269
C-N: C[C]=O (acetyl radical) + [NH]CC(N)C=O; 4.259
C-H: CC(=O)N[CH]C(N)C=O + [H] (hydrogen atom); 4.125
C-H: CC(=O)NCC(N)[C]=O + [H] (hydrogen atom); 3.943
C-C: [CH3] (methyl radical) + NC(C=O)CN[C]=O; 3.870
C-N: CC(=O)NC[CH]C=O + [NH2] (amino radical); 3.481
C-C: CC(=O)NC[CH]N + [CH]=O (formyl radical); 3.317
C-H: CC(=O)NC[C](N)C=O + [H] (hydrogen atom); 3.232
C-C: [CH2]NC(C)=O + N[CH]C=O; 2.645

CSC(C)C#N:

C-C: C[CH]SC + [C]#N; 4.839
C-H: [CH2]C(C#N)SC + [H] (hydrogen atom); 4.420
C-H: [CH2]SC(C)C#N + [H] (hydrogen atom); 4.133
C-H: CS[C](C)C#N + [H] (hydrogen atom); 3.609
C-S: [CH3] (methyl radical) + CC([S])C#N; 3.321
C-C: CS[CH]C#N + [CH3] (methyl radical); 3.212
C-S: C[S] + C[CH]C#N; 2.738

COc1ccc(C2=CC2C)cc1:

C-C: COc1cc[c]cc1 + CC1[C]=C1; 5.108
C-H: COc1c[c]c(C2=CC2C)cc1 + [H] (hydrogen atom); 4.925
C-H: COc1[c]cc(C2=CC2C)cc1 + [H] (hydrogen atom); 4.881
C-H: COc1ccc(C2=[C]C2C)cc1 + [H] (hydrogen atom); 4.680
C-O: C[O] (methoxy radical) + CC1C=C1c1cc[c]cc1; 4.435
C-H: [CH2]Oc1ccc(C2=CC2C)cc1 + [H] (hydrogen atom); 4.238
C-H: COc1ccc(C2=C[C]2C)cc1 + [H] (hydrogen atom); 4.235
C-H: [CH2]C1C=C1c1ccc(OC)cc1 + [H] (hydrogen atom); 4.202
C-C: COc1ccc(C2=C[CH]2)cc1 + [CH3] (methyl radical); 3.854
C-O: [CH3] (methyl radical) + CC1C=C1c1ccc([O])cc1; 2.682

C=C(C=COC(C)=O)OC(C)=O:

C-C: C=[C]OC(C)=O + [CH]=COC(C)=O; 5.124
C-H: C=C(C=[C]OC(C)=O)OC(C)=O + [H] (hydrogen atom); 4.909
C-H: [CH]=C(C=COC(C)=O)OC(C)=O + [H] (hydrogen atom); 4.906
C-H: C=C([C]=COC(C)=O)OC(C)=O + [H] (hydrogen atom); 4.626
C-O: [CH]=CC(=C)OC(C)=O + CC([O])=O; 4.367
C-H: [CH2]C(=O)OC(=C)C=COC(C)=O + [H] (hydrogen atom); 4.273
C-H: [CH2]C(=O)OC=CC(=C)OC(C)=O + [H] (hydrogen atom); 4.270
C-C: C=C(C=CO[C]=O)OC(C)=O + [CH3] (methyl radical); 4.162
C-C: C=C(C=COC(C)=O)O[C]=O + [CH3] (methyl radical); 4.095
C-O: C=[C]C=COC(C)=O + CC([O])=O; 3.852
C-O: C=C([O])C=COC(C)=O + C[C]=O (acetyl radical); 3.160
C-O: C=C(C=C[O])OC(C)=O + C[C]=O (acetyl radical); 2.943

COC(=O)N1CC(OC)CC1=O:

C-N: CO[C]=O + COC1C[N]C(=O)C1; 4.398
C-H: [CH2]OC(=O)N1CC(OC)CC1=O + [H] (hydrogen atom); 4.328
C-O: C[O] (methoxy radical) + COC1CC(=O)N([C]=O)C1; 4.270
C-H: COC(=O)N1CC(OC)[CH]C1=O + [H] (hydrogen atom); 4.203
C-H: [CH2]OC1CC(=O)N(C(=O)OC)C1 + [H] (hydrogen atom); 4.172
C-H: COC(=O)N1[CH]C(OC)CC1=O + [H] (hydrogen atom); 4.157
C-H: CO[C]1CC(=O)N(C(=O)OC)C1 + [H] (hydrogen atom); 4.146
C-O: [CH3] (methyl radical) + COC1CC(=O)N(C([O])=O)C1; 3.769
C-O: COC(=O)N1CC([O])CC1=O + [CH3] (methyl radical); 3.689
C-O: COC(=O)N1C[CH]CC1=O + C[O] (methoxy radical); 3.687

CCC=COCC1CO1:

C-H: CC[C]=COCC1CO1 + [H] (hydrogen atom); 4.758
C-H: CCC=[C]OCC1CO1 + [H] (hydrogen atom); 4.732
C-H: CCC=COC[C]1CO1 + [H] (hydrogen atom); 4.516
C-H: CCC=COCC1[CH]O1 + [H] (hydrogen atom); 4.505
C-H: [CH2]CC=COCC1CO1 + [H] (hydrogen atom); 4.404
C-C: [CH2]C (ethyl radical) + [CH]=COCC1CO1; 4.366
C-O: [CH]=CCC + [O]CC1CO1; 4.362
C-H: CCC=CO[CH]C1CO1 + [H] (hydrogen atom); 4.143
C-C: [CH2]OC=CCC + [CH]1CO1; 4.049
C-H: C[CH]C=COCC1CO1 + [H] (hydrogen atom); 3.702
C-C: [CH3] (methyl radical) + [CH2]C=COCC1CO1; 3.192
C-O: CCC=C[O] + [CH2]C1CO1; 2.544